Isomers of C17H31NOS (computed, gas phase, 298.15 K, ±4 kJ/mol)

isomer	relative enthalpy (kJ/mol)
CS[C@@H]1COC[C@@H]2[C@@H]([C@@H](C)C3CCCCCC3)CN[C@@H]21	73
C1COC[C@@H](CC[C@@H]2CC[C@@H]3CCCC[C@@H]3SCN2)C1	62
CC[C@@]1(CN(C(C)=O)C2CCCCCCC2)CCCS1	0